# Conformers (computed, isolated molecules, atoms numbered as in the SMILES, hydrogens last, ±0.004 eV)

## CCC(=O)c1sc(CN)c2c1[C@@H](C[C@H](O)CN)S[C@@H](C)C2

conformer,shape,relative energy (eV)
1,C1-C2-C3-O4 93°; C2-C3-C5-S6 -14°; S6-C7-C8-N9 94°; C7-C8-N9-H29 57°; C11-C12-C13-C14 -175°; hydrogen bond O15-H···N17 2.22 Å; hydrogen bond N17-H···O4 2.19 Å,0.000
2,C1-C2-C3-O4 -1°; C2-C3-C5-S6 -9°; S6-C7-C8-N9 111°; C7-C8-N9-H29 -178°; C11-C12-C13-C14 -173°; hydrogen bond O15-H···N17 2.15 Å,0.044
3,C1-C2-C3-O4 -2°; C2-C3-C5-S6 -10°; S6-C7-C8-N9 115°; C7-C8-N9-H29 -179°; C11-C12-C13-C14 179°,0.058
4,C1-C2-C3-O4 1°; C2-C3-C5-S6 -4°; S6-C7-C8-N9 93°; C7-C8-N9-H29 56°; C11-C12-C13-C14 65°; hydrogen bond O15-H···N17 2.13 Å,0.061
5,C1-C2-C3-O4 4°; C2-C3-C5-S6 4°; S6-C7-C8-N9 -119°; C7-C8-N9-H29 -179°; C11-C12-C13-C14 56°,0.133

## CCC(=O)c1sc(CN)c2c1[C@@H](C[C@H](O)CN)S[C@H](C)C2

conformer,shape,relative energy (eV)
1,C1-C2-C3-O4 0°; C2-C3-C5-S6 -4°; S6-C7-C8-N9 111°; C7-C8-N9-H29 -179°; C11-C12-C13-C14 -177°,0.000
2,C1-C2-C3-O4 -1°; C2-C3-C5-S6 -6°; S6-C7-C8-N9 -91°; C7-C8-N9-H29 59°; C11-C12-C13-C14 -178°,0.077
3,C1-C2-C3-O4 -85°; C2-C3-C5-S6 -4°; S6-C7-C8-N9 -116°; C7-C8-N9-H29 61°; C11-C12-C13-C14 178°,0.168
4,C1-C2-C3-O4 92°; C2-C3-C5-S6 -10°; S6-C7-C8-N9 111°; C7-C8-N9-H29 -180°; C11-C12-C13-C14 173°,0.232
5,C1-C2-C3-O4 84°; C2-C3-C5-S6 -1°; S6-C7-C8-N9 111°; C7-C8-N9-H29 -179°; C11-C12-C13-C14 73°,0.266

## Br/C=C/[C@@H]1C[C@@H]1C1CCC1

conformer,shape,relative energy (eV)
1,C2-C3-C4-C5 -23°; C5-C6-C7-C8 95°,0.000
2,C2-C3-C4-C5 -23°; C5-C6-C7-C8 98°,0.046
3,C2-C3-C4-C5 -29°; C5-C6-C7-C8 84°,0.052
4,C2-C3-C4-C5 149°; C5-C6-C7-C8 94°,0.063
5,C2-C3-C4-C5 151°; C5-C6-C7-C8 98°,0.107